Bond dissociation enthalpies of COC(=O)c1ccncc1-c1ccccc1 (calculated, isolated molecules, 298.15 K, from a machine-learned potential, ±0.03 eV)

| bond | radicals formed | bond dissociation enthalpy (eV) |
| --- | --- | --- |
| C-C | COC(=O)c1[c]cncc1 + [c]1ccccc1 (phenyl radical) | 5.039 |
| C-H | COC(=O)c1[c]cncc1-c1ccccc1 + [H] (hydrogen atom) | 4.964 |
| C-H | COC(=O)c1ccncc1-c1[c]cccc1 + [H] (hydrogen atom) | 4.906 |
| C-H | COC(=O)c1ccncc1-c1cc[c]cc1 + [H] (hydrogen atom) | 4.901 |
| C-H | COC(=O)c1ccncc1-c1c[c]ccc1 + [H] (hydrogen atom) | 4.890 |
| C-H | COC(=O)c1c[c]ncc1-c1ccccc1 + [H] (hydrogen atom) | 4.685 |
| C-H | COC(=O)c1ccn[c]c1-c1ccccc1 + [H] (hydrogen atom) | 4.657 |
| C-C | CO[C]=O + [c]1ccncc1-c1ccccc1 | 4.449 |
| C-H | [CH2]OC(=O)c1ccncc1-c1ccccc1 + [H] (hydrogen atom) | 4.313 |
| C-O | C[O] (methoxy radical) + O=[C]c1ccncc1-c1ccccc1 | 4.285 |
| C-O | [CH3] (methyl radical) + [O]C(=O)c1ccncc1-c1ccccc1 | 3.792 |